Conformers, calculated (gas phase, atoms numbered as in the SMILES, hydrogens last, ±0.4 kJ/mol):

F[C@@H]1CC[C@H]2CCCCC[C@H]2C1:

| conformer | shape | ΔE (kJ/mol) |
| --- | --- | --- |
| 1 | F1 on C2 axial; C6 on C5 axial; C10 on C11 equatorial | 0.00 |
| 2 | F1 on C2 equatorial; C6 on C5 equatorial; C10 on C11 axial | 0.66 |
| 3 | F1 on C2 equatorial; C6 on C5 equatorial; C10 on C11 axial | 6.36 |
| 4 | F1 on C2 axial; C6 on C5 axial; C10 on C11 equatorial | 6.62 |
| 5 | differs in other angles | 7.30 |

F[C@@H]1CC[C@@H]2CCCCCC[C@@H]21:

| conformer | shape | ΔE (kJ/mol) |
| --- | --- | --- |
| 1 | differs in other angles | 0.00 |
| 2 | differs in other angles | 9.13 |
| 3 | differs in other angles | 20.08 |

F[C@@H]1CC[C@@H]2CCCCCC[C@H]21:

| conformer | shape | ΔE (kJ/mol) |
| --- | --- | --- |
| 1 | differs in other angles | 0.00 |
| 2 | differs in other angles | 4.81 |
| 3 | differs in other angles | 6.17 |
| 4 | differs in other angles | 9.74 |

F[C@@H]1CC[C@H]2CCCCCC[C@@H]21:

| conformer | shape | ΔE (kJ/mol) |
| --- | --- | --- |
| 1 | differs in other angles | 0.00 |
| 2 | differs in other angles | 4.23 |
| 3 | differs in other angles | 5.86 |
| 4 | differs in other angles | 7.57 |
| 5 | differs in other angles | 10.72 |

F[C@@H]1CC[C@@H]2CCCCS[C@H]21:

| conformer | shape | ΔE (kJ/mol) |
| --- | --- | --- |
| 1 | differs in other angles | 0.00 |
| 2 | differs in other angles | 0.10 |
| 3 | differs in other angles | 3.83 |
| 4 | differs in other angles | 16.88 |

F[C@@H]1CC[C@H]2CCCCS[C@H]21:

| conformer | shape | ΔE (kJ/mol) |
| --- | --- | --- |
| 1 | differs in other angles | 0.00 |
| 2 | differs in other angles | 6.95 |
| 3 | differs in other angles | 15.69 |